**Calculated geometry (isolated molecules, Å, at the energy minimum)**

28
C13H8N4O2S
N -1.0610 -3.0727 -0.3164
C -3.4585 1.2595 0.6007
S -2.2024 -2.3256 0.5730
C 0.2250 1.5635 -0.1669
H -1.0816 3.2550 -0.0870
C 1.3447 1.1255 1.8864
N -0.0573 1.3716 -1.5350
H 2.1469 -1.5624 1.5608
H 0.7762 2.4322 3.4893
H -0.7005 0.1678 -3.0201
C -0.5412 -2.1989 -1.1358
N -0.2275 2.9326 1.7617
C 0.6341 2.1710 2.4492
H 2.0707 0.5853 2.4777
C -1.9964 -0.7811 -0.1433
H 2.9352 -2.1237 -0.0129
O 0.8760 -1.8530 -2.8909
C 1.9196 -0.2807 -0.1074
N 0.5344 -2.6499 -2.0227
H 2.1200 -0.1555 -1.1650
H -4.0363 2.0933 0.9175
C -0.3996 2.6338 0.4799
C -0.5586 0.2780 -1.9513
C -2.7789 0.3296 0.2421
C 2.3613 -1.3770 0.5166
C 1.1524 0.7909 0.5427
C -1.0055 -0.8587 -1.1048
O 1.0088 -3.7506 -1.8378
SMILES: C#Cc1snc([N+](=O)[O-])c1/C=N\c1cnccc1C=C

24
C12H5N5O2
C 4.1903 0.2777 1.4870
H -2.4973 -0.7994 0.1946
C 2.0745 -1.1422 2.9059
C -0.5756 -0.8421 1.1673
H -3.3033 2.2521 -3.5765
O -3.1934 0.2429 -1.8974
N 5.2670 0.3249 1.9073
C -1.0214 0.2751 -0.9335
N 0.2213 0.7161 -1.0989
C -2.4976 1.6566 -3.9969
C 2.8510 0.1968 1.0021
H 2.3909 -2.2163 4.8717
N 1.8871 -0.4986 1.7310
C 2.2477 -1.7110 3.9487
C 1.0705 0.3812 -0.1347
C -2.0452 0.6064 -1.9810
N 2.4085 0.7268 -0.0991
C 0.7281 -0.3817 0.9966
O -1.5458 1.3236 -2.9767
C -0.9948 -1.6216 2.2928
N -1.3479 -2.2506 3.1980
H -1.9408 2.2230 -4.7332
H -2.9100 0.7513 -4.4336
C -1.4637 -0.4912 0.1582
SMILES: C#Cn1c(C#N)nc2nc(C(=O)OC)cc(C#N)c21

47
C15H23N5O3S
C 1.6069 1.7131 4.6112
C -2.0565 -0.6721 -2.4843
H -4.0100 -2.6389 -4.1526
N 2.2791 1.7967 2.1493
H -0.0363 -0.4795 0.6395
C -0.6727 1.2641 1.6721
H -2.6972 -2.2692 0.5475
N -3.5498 -2.4581 -3.2736
C -0.4552 3.0908 0.0720
H 6.3407 2.0129 0.9944
H -3.0475 -4.5218 -3.0574
N -0.7801 0.1910 0.7110
H 2.0707 2.4029 -1.0375
H -3.0393 -4.3044 -0.5103
H -3.8604 -1.7539 -0.6651
O 5.2157 2.1915 3.5652
S 4.9160 1.1380 2.6455
H -1.6494 -3.7103 -1.3754
H 0.1006 4.0083 -0.1060
H 1.3523 1.6873 5.6411
O -2.7736 0.8667 -0.1173
H 5.9357 0.2920 0.7024
C -2.2729 -1.7901 -3.4977
H -1.6783 1.6232 1.8700
N 0.1240 2.4036 1.2211
H -0.8401 -1.6091 -0.9814
C -1.8272 -1.1371 -1.0471
C -2.8558 -2.1541 -0.5273
C 1.9155 1.7591 3.4514
C 1.4723 2.1352 1.0606
H -1.4289 -2.4936 -3.4895
C 2.3158 2.1705 -0.0175
O 4.6225 -0.1728 3.1407
H -2.2926 -1.3415 -4.4912
C 6.1975 1.0370 1.4458
C -1.8504 0.0717 -0.1305
C 3.5527 1.6440 1.6422
H -1.1988 -0.0675 -2.7946
H -1.4912 3.3261 0.2972
H -4.5219 -3.9677 -2.2660
H -0.4381 2.4783 -0.8354
H -2.9364 -0.0292 -2.4980
H -0.2375 0.8784 2.5895
N 3.6087 1.8631 0.3626
H 7.0748 0.7354 2.0145
C -3.4928 -3.6882 -2.4966
C -2.7105 -3.5216 -1.1949
SMILES: C#Cn1c(N(C)CNC(=O)[C@H]2CCCNCC2)cnc1S(C)(=O)=O